# Calculated conformers of FC(F)(F)Oc1cnnc(/C=N/c2cccnc2)c1 (gas phase, atoms numbered as in the SMILES, hydrogens last, machine-learned potential, ±0.004 eV)

conformer	shape	energy above the lowest (eV)
1	F1-C2-O5-C6 -62°; C2-O5-C6-C7 -177°; N9-C10-C11-N12 -178°; C11-N12-C13-C14 -141°	0.000
2	F1-C2-O5-C6 -60°; C2-O5-C6-C7 178°; N9-C10-C11-N12 -179°; C11-N12-C13-C14 -38°	0.004
3	F1-C2-O5-C6 180°; C2-O5-C6-C7 0°; N9-C10-C11-N12 179°; C11-N12-C13-C14 141°	0.035
4	F1-C2-O5-C6 -61°; C2-O5-C6-C7 -179°; N9-C10-C11-N12 5°; C11-N12-C13-C14 -139°	0.267